# Electron affinities of radicals, calculated (gas phase, 298.15 K, ±0.5 kcal/mol)

radical: anion | electron affinity (kcal/mol)
- [C]#CC=C=CC1CO1: [C-]#CC=C=CC1CO1 | 75.4
- C1[N]C2CCSCC2O1: C1[N-]C2CCSCC2O1 | 32.7
- COC[C](C)C(N)=O: COC[C-](C)C(N)=O | 36.1
- COCC(C)C([NH])=O: COCC(C)C([NH-])=O | 67.3
- [NH]C1CC2CCCC1C2: [NH-]C1CC2CCCC1C2 | 20.0
- [O]C=CC(=O)CBr: O=C(C=C[O-])CBr | 74.6
- O=C([CH]Br)C=CO: O=C(C=CO)[CH-]Br | 57.7
- [NH]c1cc(CN)c(O)o1: [NH-]c1cc(CN)c(O)o1 | 20.6
- NCc1cc(N)oc1[O]: NCc1cc(N)oc1[O-] | 31.6
- [CH2]C(=O)CC=CC(N)=O: [CH2-]C(=O)CC=CC(N)=O | 62.8
- CC(=O)[CH]C=CC(N)=O: CC(=O)[CH-]C=CC(N)=O | 56.4
- CC(=O)CC=CC([NH])=O: CC(=O)CC=CC([NH-])=O | 74.5
- N#C[CH]C=CC[SiH3]: N#C[CH-]C=CC[SiH3] | 41.5